**Conformers, computed (isolated molecules, atoms numbered as in the SMILES, hydrogens last, from a machine-learned potential, ±0.4 kJ/mol)**

**CC(C)(C)c1cc(O)no1**

conformer: shape | ΔE (kJ/mol)
- 1: C1-C2-C5-C6 1°; C6-C7-O8-H21 180° | 0.00
- 2: C1-C2-C5-C6 120°; C6-C7-O8-H21 0° | 15.77

**CC(C)(C)c1cc(S(C)(=O)=O)no1**

- 1: C1-C2-C5-C6 120°; C6-C7-S8-C9 180° | 0.00
- 2: C1-C2-C5-C6 -117°; C6-C7-S8-C9 -162° | 0.29